## Acidities of CC(S)CCS (calculated, isolated molecules, 298.15 K, from a machine-learned potential, ±0.4 kcal/mol)

ion formed: atom | deprotonation enthalpy (kcal/mol)
- CC([S-])CCS: S | 345.4
- CC(S)CC[S-]: S | 346.7